Distorted molecules, calculated positions (Å) and forces (eV/Å, ±0.009). Atoms in the order of the SMILES, hydrogens last

## C=C(C)/C=C(/C(C)=O)C1CC1

Energy above the relaxed shape: 0.970 eV

atom x y z Fx Fy Fz
C1 -0.666 -2.363 0.914 -0.240 -0.012 0.360
C2 -1.199 -1.154 1.124 0.920 0.900 -1.890
C3 -2.072 -0.697 2.172 -0.872 -6.223 4.133
C4 -1.010 -0.032 0.191 0.514 -0.067 -0.718
C5 0.136 0.391 -0.386 -0.013 0.120 -0.069
C6 0.047 1.496 -1.388 0.028 -0.005 0.050
C7 -1.246 2.266 -1.551 -0.001 -0.008 -0.020
O8 1.000 1.772 -2.094 -0.005 0.006 -0.019
C9 1.453 -0.210 -0.068 -0.016 -0.025 0.013
C10 2.772 0.517 -0.185 0.025 -0.001 0.044
C11 2.465 -0.615 -1.116 0.018 -0.011 -0.024
H12 -0.050 -2.565 0.048 -0.040 0.074 0.020
H13 -0.857 -3.179 1.599 -0.017 0.016 0.020
H14 -2.248 -1.767 2.897 0.362 2.692 -1.684
H15 -1.683 -0.091 2.925 0.746 1.605 0.646
H16 -3.075 -0.525 1.949 -1.403 0.926 -0.853
H17 -1.919 0.514 -0.029 0.011 -0.021 0.005
H18 -1.065 3.063 -2.264 -0.005 0.004 0.005
H19 -2.037 1.620 -1.931 0.005 0.004 0.000
H20 -1.581 2.685 -0.604 -0.003 0.004 0.012
H21 1.400 -0.883 0.774 0.007 0.008 -0.004
H22 2.776 1.506 -0.607 -0.002 0.014 -0.010
H23 3.476 0.341 0.615 -0.019 0.001 -0.020
H24 2.968 -1.559 -0.966 -0.001 -0.002 0.000
H25 2.248 -0.350 -2.137 0.001 -0.004 0.003

## NCC(=O)c1ccccc1

Energy above the relaxed shape: 1.413 eV

atom x y z Fx Fy Fz
N1 2.890 0.349 2.026 2.828 -2.155 1.028
C2 1.605 0.532 1.554 -2.058 -3.211 -0.300
C3 1.224 -0.335 0.279 1.853 0.647 2.898
O4 2.004 -1.138 -0.157 1.223 -0.494 -0.200
C5 -0.072 -0.216 -0.258 0.356 -0.836 -1.175
C6 -0.338 -0.994 -1.344 -3.697 -1.257 -3.572
C7 -1.696 -0.876 -1.961 4.781 -3.896 -1.555
C8 -2.608 -0.054 -1.498 -1.289 2.327 0.855
C9 -2.257 0.788 -0.482 0.696 1.499 3.716
C10 -0.969 0.655 0.213 -4.769 3.044 0.471
H11 3.085 -0.648 2.248 -0.509 0.886 0.082
H12 3.548 0.463 1.267 0.093 0.455 -0.160
H13 0.847 0.349 2.354 0.494 -0.088 -0.563
H14 1.547 1.514 1.348 -0.779 3.524 -1.110
H15 0.359 -1.714 -1.832 -0.477 0.914 0.877
H16 -1.978 -1.506 -2.847 0.708 0.490 0.989
H17 -3.546 0.059 -1.974 -0.830 -0.052 -0.294
H18 -3.035 1.495 -0.043 1.293 -0.913 -0.688
H19 -0.832 1.305 1.126 0.081 -0.885 -1.297

## O=CCC[N+](=O)[O-]

Energy above the relaxed shape: 3.858 eV

atom x y z Fx Fy Fz
O1 -0.977 -0.590 1.853 1.722 -11.738 4.657
C2 -0.934 0.362 1.302 -0.552 10.859 -4.620
C3 -0.048 1.003 0.239 -1.386 -11.657 1.294
C4 0.878 -0.079 -0.356 -1.209 -4.051 2.196
N5 0.222 -1.142 -1.118 -9.259 1.709 -2.011
O6 0.612 -2.211 -1.373 3.314 -2.370 -0.061
O7 -1.053 -0.901 -1.447 3.303 0.589 0.999
H8 -1.676 1.012 1.643 -1.703 2.588 -0.045
H9 0.660 1.516 0.485 7.090 6.867 4.306
H10 -0.475 1.398 -0.498 -4.317 3.249 -5.536
H11 1.567 0.169 -1.052 2.652 1.746 -1.561
H12 1.301 -0.891 0.326 0.345 2.208 0.384

## Nc1ccc(C/C(Cl)=N\O)cc1

Energy above the relaxed shape: 5.037 eV

atom x y z Fx Fy Fz
N1 -3.243 -0.374 1.903 2.602 3.479 3.437
C2 -2.031 -0.222 1.134 -1.956 -1.990 0.075
C3 -0.835 0.221 1.716 -1.755 -0.618 -1.334
C4 0.323 0.107 1.047 -0.299 -1.294 -3.432
C5 0.292 -0.480 -0.254 2.630 1.501 0.247
C6 1.829 -0.463 -0.971 -11.786 -2.831 -6.631
C7 2.110 0.664 -1.723 -7.250 -4.550 -4.694
Cl8 0.935 1.139 -3.140 1.254 -1.070 1.306
N9 2.757 1.572 -1.450 7.032 9.338 2.555
O10 3.449 1.329 -0.277 -6.461 -11.501 -2.919
C11 -0.914 -0.894 -0.827 1.139 -2.070 -1.515
C12 -2.116 -0.881 -0.118 4.050 2.379 1.355
H13 -3.290 0.504 2.593 -0.115 -2.656 -1.776
H14 -3.993 -0.277 1.304 -1.995 0.177 -1.356
H15 -0.820 0.664 2.636 -0.363 0.975 2.379
H16 1.241 0.470 1.368 1.378 0.571 0.909
H17 1.567 -1.414 -1.798 0.735 2.572 1.593
H18 2.383 -0.984 -0.463 6.697 -4.004 5.928
H19 3.876 1.967 -0.019 6.749 11.126 3.267
H20 -0.846 -1.511 -1.787 -0.195 1.275 1.168
H21 -2.947 -1.312 -0.531 -2.092 -0.807 -0.561

## Cl[C@H](CC[C@@H]1CO1)c1ccccc1

Energy above the relaxed shape: 9.566 eV

atom x y z Fx Fy Fz
Cl1 2.771 1.758 0.651 -0.562 1.012 0.383
C2 1.038 1.169 0.637 8.637 -8.277 -1.427
C3 1.047 0.042 1.627 -0.300 -2.841 -0.959
C4 -0.248 -0.719 1.728 -2.474 -0.327 0.739
C5 -1.318 0.344 2.412 1.456 -9.323 -8.347
C6 -2.648 0.102 1.789 -7.717 -5.873 4.213
O7 -1.891 0.947 1.365 5.811 12.085 -4.777
C8 0.956 0.452 -0.668 2.503 -2.186 -2.503
C9 1.937 -0.421 -1.245 -22.750 5.193 -11.286
C10 1.673 -1.043 -2.677 -5.209 6.804 5.788
C11 0.489 -0.685 -3.333 -0.643 -0.032 0.584
C12 -0.520 0.220 -2.710 7.264 -4.427 -0.149
C13 -0.140 0.605 -1.452 -4.858 3.209 -0.684
H14 0.352 1.785 0.683 -6.116 6.555 1.054
H15 1.803 -0.783 1.547 0.042 1.221 -1.295
H16 1.242 0.263 2.598 0.519 1.788 2.996
H17 -0.751 -1.155 0.656 1.555 1.259 3.121
H18 -0.036 -1.571 2.475 -0.630 0.973 -1.318
H19 -1.147 0.592 3.308 0.836 3.035 6.525
H20 -3.014 -0.495 0.915 0.092 -1.022 1.707
H21 -3.385 0.494 2.556 -0.352 -0.683 -1.241
H22 2.667 -0.623 -0.979 21.239 -5.593 8.625
H23 2.272 -1.747 -2.915 4.120 -4.469 -2.138
H24 0.220 -1.166 -4.295 0.380 0.440 0.550
H25 -1.224 0.385 -3.406 -3.238 1.422 -1.064
H26 -0.930 1.290 -1.124 0.395 0.060 0.901

## CCCc1cccc(ON=O)c1

Energy above the relaxed shape: 5.449 eV

atom x y z Fx Fy Fz
C1 1.353 0.685 -3.229 -1.366 3.534 -1.661
C2 1.130 0.314 -1.872 2.381 -4.164 2.821
C3 0.033 0.936 -1.099 4.179 5.989 -2.549
C4 -0.029 0.518 0.201 -3.609 -0.784 9.760
C5 0.560 1.212 1.472 -1.299 -2.634 -7.781
C6 0.478 0.621 2.675 2.315 2.500 2.408
C7 -0.318 -0.337 3.052 -3.701 -1.766 -10.352
C8 -1.187 -0.945 1.800 -0.014 -0.381 6.729
O9 -2.130 -2.020 2.263 1.659 3.885 0.539
N10 -2.033 -3.061 1.346 9.194 11.157 -6.025
O11 -2.603 -3.897 1.616 -9.189 -13.362 4.329
C12 -1.202 -0.441 0.576 5.712 2.939 0.481
H13 1.584 1.774 -3.186 0.056 -0.495 -0.692
H14 0.437 0.583 -3.800 -0.276 0.105 -0.262
H15 2.088 0.186 -3.775 1.394 -0.905 -0.406
H16 2.167 0.371 -1.304 -2.186 -0.188 -0.707
H17 0.816 -0.762 -1.883 0.771 0.268 0.240
H18 -0.795 1.015 -1.672 -3.157 -0.672 -1.443
H19 0.318 2.084 -1.104 -0.331 -1.562 0.259
H20 1.260 1.952 1.210 0.766 0.964 0.180
H21 1.124 1.085 3.414 -0.128 -0.018 0.329
H22 -0.477 -0.688 3.911 -1.003 -2.849 6.600
H23 -1.646 -0.896 -0.191 -2.169 -1.564 -2.797